**Calculated dissociation curves (isolated molecules, molecules kept rigid in the shapes that they have in contact, zero with the same shapes far apart, ±0.1 kcal/mol)**

CC(=O)/C=C/F and CN, C···N:

distance (Å): energy (kcal/mol)
- 2.91: -2.5
- 3.11: -4.6
- 3.31: -5.1
- 3.51: -4.8
- 3.71: -4.2
- 4.01: -3.2
- 4.31: -2.4
- 4.81: -1.4
- 5.31: -0.8
- 6.31: -0.3
- 7.31: -0.1
- 9.31: 0.0

CC(=O)/N=C/Cl and Cl, O···Cl:

- 2.75: -2.1
- 2.95: -5.6
- 3.15: -6.3
- 3.35: -5.9
- 3.55: -5.1
- 3.85: -3.8
- 4.15: -2.8
- 4.65: -1.6
- 5.15: -1.0
- 6.15: -0.4
- 7.15: -0.2
- 9.15: -0.1

CC[C@@H](C)CO and CS, O···S:

- 3.16: -1.7
- 3.36: -3.1
- 3.56: -3.4
- 3.76: -3.2
- 3.96: -2.8
- 4.26: -2.2
- 4.56: -1.7
- 5.06: -1.0
- 5.56: -0.6
- 6.56: -0.3
- 7.56: -0.1
- 9.56: 0.0

C=O and COC=O, C···O:

- 2.41: -2.2
- 2.61: -4.0
- 2.81: -4.4
- 3.01: -4.1
- 3.21: -3.6
- 3.51: -2.9
- 3.81: -2.2
- 4.31: -1.5
- 4.81: -1.0
- 5.81: -0.5
- 6.81: -0.3
- 8.81: -0.1

OC=O and COC, C···O:

- 2.85: -1.1
- 3.05: -3.1
- 3.25: -3.6
- 3.45: -3.4
- 3.65: -2.9
- 3.95: -2.2
- 4.25: -1.6
- 4.75: -1.0
- 5.25: -0.6
- 6.25: -0.3
- 7.25: -0.2
- 9.25: -0.1

COCCF and F, O···H:

- 1.24: -0.2
- 1.44: -8.8
- 1.64: -10.5
- 1.84: -9.7
- 2.04: -8.1
- 2.34: -5.8
- 2.64: -4.1
- 3.14: -2.3
- 3.64: -1.4
- 4.64: -0.6
- 5.64: -0.3
- 7.64: -0.1